A distorted molecule, calculated positions (Å) and forces (eV/Å, ±0.009). Atoms in the order of the SMILES, hydrogens last

# C=C[C@H]1CN=NN1

Energy above the relaxed shape: 0.538 eV

C1: at (-0.937, 1.594, 1.310); force (0.002, -0.031, -0.021)
C2: at (-0.108, 0.638, 0.892); force (-0.047, 0.016, 0.017)
C3: at (-0.305, -0.123, -0.382); force (0.041, 0.129, 0.068)
C4: at (0.933, -0.158, -1.277); force (2.235, 2.634, 0.522)
N5: at (1.616, -1.417, -0.894); force (0.114, 0.164, -0.052)
N6: at (0.826, -2.144, -0.266); force (-0.006, -0.001, -0.002)
N7: at (-0.433, -1.570, -0.152); force (-0.035, 0.018, 0.025)
H8: at (-1.805, 1.871, 0.727); force (0.008, 0.006, 0.003)
H9: at (-0.770, 2.122, 2.237); force (0.006, 0.001, 0.000)
H10: at (0.758, 0.363, 1.485); force (0.013, -0.005, -0.009)
H11: at (-1.180, 0.244, -0.913); force (0.024, 0.001, -0.017)
H12: at (1.743, 0.851, -1.112); force (-2.505, -3.106, -0.527)
H13: at (0.670, -0.237, -2.332); force (0.137, 0.161, 0.008)
H14: at (-0.873, -1.864, 0.708); force (0.014, 0.013, -0.013)